Electron affinities of radicals, calculated (gas phase, 298.15 K, ±2 kJ/mol):

radical	anion	electron affinity (kJ/mol)
[CH2]C(=O)NC1CCC(=O)CC1	[CH2-]C(=O)NC1CCC(=O)CC1	174
CC(=O)NC1C[CH]C(=O)CC1	CC(=O)NC1C[CH-]C(=O)CC1	183
[CH2]C(=O)NC1CCC(=O)C(c2ccccc2)C1	[CH2-]C(=O)NC1CCC(=O)C(c2ccccc2)C1	188
[CH2]C(=O)NC1CCC(=O)C(S)C1	[CH2-]C(=O)NC1CCC(=O)C(S)C1	188
CC(=O)NC1CCC(=O)[C](S)C1	CC(=O)NC1CCC(=O)[C-](S)C1	195
CC(=O)NC1C[CH]C(=O)C(c2ccccc2)C1	CC(=O)NC1C[CH-]C(=O)C(c2ccccc2)C1	204
[CH2]C(=O)NC1CCC(=O)C([N+](=O)[O-])C1	[CH2-]C(=O)NC1CCC(=O)C([N+](=O)[O-])C1	209
CC(=O)NC1CCC(=O)[C](c2ccccc2)C1	CC(=O)NC1CCC(=O)[C-](c2ccccc2)C1	218
CC(=O)NC1C[CH]C(=O)C(S)C1	CC(=O)NC1C[CH-]C(=O)C(S)C1	222
CC(=O)NC1C[CH]C(=O)C([N+](=O)[O-])C1	CC(=O)NC1C[CH-]C(=O)C([N+](=O)[O-])C1	252
CC(=O)[N]C1CCC(=O)CC1	CC(=O)[N-]C1CCC(=O)CC1	297
CC(=O)[N]C1CCC(=O)C(c2ccccc2)C1	CC(=O)[N-]C1CCC(=O)C(c2ccccc2)C1	306
CC(=O)NC1CCC(=O)C([S])C1	CC(=O)NC1CCC(=O)C([S-])C1	307
CC(=O)[N]C1CCC(=O)C(S)C1	CC(=O)[N-]C1CCC(=O)C(S)C1	314
CC(=O)[N]C1CCC(=O)C([N+](=O)[O-])C1	CC(=O)[N-]C1CCC(=O)C([N+](=O)[O-])C1	340